## Effects of one substituent, calculated (isolated molecules, 298.15 K, ±2 kJ/mol)

### Bond dissociation enthalpy

{"substituent": "dimethylphosphino", "molecule": "CP(C)[SiH2]CCc1ccccc1", "product": "CP(C)[SiH2] + [CH2]Cc1ccccc1", "bond_dissociation_enthalpy_kj_per_mol": 350.7}
{"substituent": "silyl", "molecule": "[SiH3][SiH2]CCc1ccccc1", "product": "[SiH2][SiH3] + [CH2]Cc1ccccc1", "bond_dissociation_enthalpy_kj_per_mol": 352.4}
{"substituent": "H", "molecule": "[SiH3]CCc1ccccc1", "product": "[SiH3] + [CH2]Cc1ccccc1", "bond_dissociation_enthalpy_kj_per_mol": 359.5}
{"substituent": "carbamoyl", "molecule": "NC(=O)[SiH2]CCc1ccccc1", "product": "NC(=O)[SiH2] + [CH2]Cc1ccccc1", "bond_dissociation_enthalpy_kj_per_mol": 371.9}
{"substituent": "fluoromethyl", "molecule": "FC[SiH2]CCc1ccccc1", "product": "FC[SiH2] + [CH2]Cc1ccccc1", "bond_dissociation_enthalpy_kj_per_mol": 372.4}
{"substituent": "chloro", "molecule": "Cl[SiH2]CCc1ccccc1", "product": "[SiH2]Cl + [CH2]Cc1ccccc1", "bond_dissociation_enthalpy_kj_per_mol": 374.5}
{"substituent": "fluoro", "molecule": "F[SiH2]CCc1ccccc1", "product": "F[SiH2] + [CH2]Cc1ccccc1", "bond_dissociation_enthalpy_kj_per_mol": 382.2}

{"substituent": "formyl", "molecule": "O=CCNS(=O)(=O)CC(=O)O", "product": "O=C[CH]NS(=O)(=O)CC(=O)O + [H]", "bond_dissociation_enthalpy_kj_per_mol": 349.4}
{"substituent": "ethynyl", "molecule": "C#CCNS(=O)(=O)CC(=O)O", "product": "C#C[CH]NS(=O)(=O)CC(=O)O + [H]", "bond_dissociation_enthalpy_kj_per_mol": 356.4}
{"substituent": "acetyl", "molecule": "CC(=O)CNS(=O)(=O)CC(=O)O", "product": "CC(=O)[CH]NS(=O)(=O)CC(=O)O + [H]", "bond_dissociation_enthalpy_kj_per_mol": 357.4}
{"substituent": "carboxy", "molecule": "O=C(O)CNS(=O)(=O)CC(=O)O", "product": "O=C(O)[CH]NS(=O)(=O)CC(=O)O + [H]", "bond_dissociation_enthalpy_kj_per_mol": 362.7}
{"substituent": "carbamoyl", "molecule": "NC(=O)CNS(=O)(=O)CC(=O)O", "product": "NC(=O)[CH]NS(=O)(=O)CC(=O)O + [H]", "bond_dissociation_enthalpy_kj_per_mol": 368.3}
{"substituent": "cyano", "molecule": "N#CCNS(=O)(=O)CC(=O)O", "product": "N#C[CH]NS(=O)(=O)CC(=O)O + [H]", "bond_dissociation_enthalpy_kj_per_mol": 370.6}
{"substituent": "amino", "molecule": "NCNS(=O)(=O)CC(=O)O", "product": "N[CH]NS(=O)(=O)CC(=O)O + [H]", "bond_dissociation_enthalpy_kj_per_mol": 378.6}
{"substituent": "mercapto", "molecule": "O=C(O)CS(=O)(=O)NCS", "product": "O=C(O)CS(=O)(=O)N[CH]S + [H]", "bond_dissociation_enthalpy_kj_per_mol": 380.4}
{"substituent": "dimethylamino", "molecule": "CN(C)CNS(=O)(=O)CC(=O)O", "product": "CN(C)[CH]NS(=O)(=O)CC(=O)O + [H]", "bond_dissociation_enthalpy_kj_per_mol": 382.0}
{"substituent": "nitro", "molecule": "O=C(O)CS(=O)(=O)NC[N+](=O)[O-]", "product": "O=C(O)CS(=O)(=O)N[CH][N+](=O)[O-] + [H]", "bond_dissociation_enthalpy_kj_per_mol": 385.5}
{"substituent": "cyclopropyl", "molecule": "O=C(O)CS(=O)(=O)NCC1CC1", "product": "O=C(O)CS(=O)(=O)N[CH]C1CC1 + [H]", "bond_dissociation_enthalpy_kj_per_mol": 392.3}
{"substituent": "methylthio", "molecule": "CSCNS(=O)(=O)CC(=O)O", "product": "CS[CH]NS(=O)(=O)CC(=O)O + [H]", "bond_dissociation_enthalpy_kj_per_mol": 395.3}
{"substituent": "ethyl", "molecule": "CCCNS(=O)(=O)CC(=O)O", "product": "CC[CH]NS(=O)(=O)CC(=O)O + [H]", "bond_dissociation_enthalpy_kj_per_mol": 395.9}
{"substituent": "isopropyl", "molecule": "CC(C)CNS(=O)(=O)CC(=O)O", "product": "CC(C)[CH]NS(=O)(=O)CC(=O)O + [H]", "bond_dissociation_enthalpy_kj_per_mol": 396.9}
{"substituent": "tert-butyl", "molecule": "CC(C)(C)CNS(=O)(=O)CC(=O)O", "product": "CC(C)(C)[CH]NS(=O)(=O)CC(=O)O + [H]", "bond_dissociation_enthalpy_kj_per_mol": 399.8}
{"substituent": "acetamido", "molecule": "CC(=O)NCNS(=O)(=O)CC(=O)O", "product": "CC(=O)N[CH]NS(=O)(=O)CC(=O)O + [H]", "bond_dissociation_enthalpy_kj_per_mol": 403.1}
{"substituent": "trifluoromethyl", "molecule": "O=C(O)CS(=O)(=O)NCC(F)(F)F", "product": "O=C(O)CS(=O)(=O)N[CH]C(F)(F)F + [H]", "bond_dissociation_enthalpy_kj_per_mol": 404.7}
{"substituent": "chloro", "molecule": "O=C(O)CS(=O)(=O)NCCl", "product": "O=C(O)CS(=O)(=O)N[CH]Cl + [H]", "bond_dissociation_enthalpy_kj_per_mol": 407.8}
{"substituent": "fluoro", "molecule": "O=C(O)CS(=O)(=O)NCF", "product": "O=C(O)CS(=O)(=O)N[CH]F + [H]", "bond_dissociation_enthalpy_kj_per_mol": 424.4}
{"substituent": "acetoxy", "molecule": "CC(=O)OCNS(=O)(=O)CC(=O)O", "product": "CC(=O)O[CH]NS(=O)(=O)CC(=O)O + [H]", "bond_dissociation_enthalpy_kj_per_mol": 426.4}

### Deprotonation enthalpy

{"substituent": "nitro", "molecule": "O=C(O)c1cccc(NC[N+](=O)[O-])c1", "product": "O=C(O)c1cccc(N[CH-][N+](=O)[O-])c1", "deprotonation_enthalpy_kj_per_mol": 1441.4}
{"substituent": "formyl", "molecule": "O=CCNc1cccc(C(=O)O)c1", "product": "O=C[CH-]Nc1cccc(C(=O)O)c1", "deprotonation_enthalpy_kj_per_mol": 1454.3}
{"substituent": "acetyl", "molecule": "CC(=O)CNc1cccc(C(=O)O)c1", "product": "CC(=O)[CH-]Nc1cccc(C(=O)O)c1", "deprotonation_enthalpy_kj_per_mol": 1467.9}
{"substituent": "carboxy", "molecule": "O=C(O)CNc1cccc(C(=O)O)c1", "product": "O=C(O)[CH-]Nc1cccc(C(=O)O)c1", "deprotonation_enthalpy_kj_per_mol": 1482.0}
{"substituent": "methylsulfonyl", "molecule": "CS(=O)(=O)CNc1cccc(C(=O)O)c1", "product": "CS(=O)(=O)[CH-]Nc1cccc(C(=O)O)c1", "deprotonation_enthalpy_kj_per_mol": 1488.1}
{"substituent": "cyano", "molecule": "N#CCNc1cccc(C(=O)O)c1", "product": "N#C[CH-]Nc1cccc(C(=O)O)c1", "deprotonation_enthalpy_kj_per_mol": 1498.9}
{"substituent": "methoxycarbonyl", "molecule": "COC(=O)CNc1cccc(C(=O)O)c1", "product": "COC(=O)[CH-]Nc1cccc(C(=O)O)c1", "deprotonation_enthalpy_kj_per_mol": 1498.9}
{"substituent": "carbamoyl", "molecule": "NC(=O)CNc1cccc(C(=O)O)c1", "product": "NC(=O)[CH-]Nc1cccc(C(=O)O)c1", "deprotonation_enthalpy_kj_per_mol": 1516.7}